Enthalpies of homolysis (computed, gas phase, 298.15 K, ±0.02 eV)

**FC(F)(F)CSCBr**

bond: radicals formed | enthalpy of homolysis (eV)
C-F: fluorine atom, [F] + F[C](F)CSCBr | 5.454
C-C: F[C](F)F + [CH2]SCBr | 4.008
C-S: [CH2]C(F)(F)F + [S]CBr | 3.300
C-S: FC(F)(F)C[S] + [CH2]Br | 3.188
C-Br: [CH2]SCC(F)(F)F + bromine atom, [Br] | 2.756
C-H: FC(F)(F)[CH]SCBr + hydrogen atom, [H] | 4.181
C-H: FC(F)(F)CS[CH]Br + hydrogen atom, [H] | 4.099

**FC(F)(F)CSCC1CC1**

C-F: fluorine atom, [F] + F[C](F)CSCC1CC1 | 5.469
C-C: F[C](F)F + [CH2]SCC1CC1 | 4.004
C-S: [CH2]C(F)(F)F + [S]CC1CC1 | 3.267
C-S: FC(F)(F)C[S] + [CH2]C1CC1 | 3.155
C-C: [CH2]SCC(F)(F)F + [CH]1CC1 | 4.045
C-H: FC(F)(F)[CH]SCC1CC1 + hydrogen atom, [H] | 4.109
C-H: FC(F)(F)CS[CH]C1CC1 + hydrogen atom, [H] | 4.050
C-H: FC(F)(F)CSC[C]1CC1 + hydrogen atom, [H] | 4.662
C-H: FC(F)(F)CSCC1[CH]C1 + hydrogen atom, [H] | 4.732

**FC(F)(F)CSCCl**

C-F: fluorine atom, [F] + F[C](F)CSCCl | 5.455
C-C: F[C](F)F + [CH2]SCCl | 4.014
C-S: [CH2]C(F)(F)F + [S]CCl | 3.290
C-S: FC(F)(F)C[S] + [CH2]Cl | 3.125
C-Cl: [CH2]SCC(F)(F)F + chlorine atom, [Cl] | 3.339
C-H: FC(F)(F)[CH]SCCl + hydrogen atom, [H] | 4.179
C-H: FC(F)(F)CS[CH]Cl + hydrogen atom, [H] | 4.070

**FC(F)(F)CSCS**

C-F: fluorine atom, [F] + F[C](F)CSCS | 5.460
C-C: F[C](F)F + [CH2]SCS | 4.017
C-S: [CH2]C(F)(F)F + [S]CS | 3.275
C-S: FC(F)(F)C[S] + [CH2]S | 2.981
C-S: [CH2]SCC(F)(F)F + sulfanyl radical, [SH] | 2.982
C-H: FC(F)(F)[CH]SCS + hydrogen atom, [H] | 4.156
C-H: FC(F)(F)CS[CH]S + hydrogen atom, [H] | 3.985
S-H: FC(F)(F)CSC[S] + hydrogen atom, [H] | 3.804

**FC(F)(F)CSCc1ccc(Cl)cc1**

C-F: fluorine atom, [F] + F[C](F)CSCc1ccc(Cl)cc1 | 5.465
C-C: F[C](F)F + [CH2]SCc1ccc(Cl)cc1 | 4.027
C-S: [CH2]C(F)(F)F + [S]Cc1ccc(Cl)cc1 | 3.339
C-S: FC(F)(F)C[S] + [CH2]c1ccc(Cl)cc1 | 2.763
C-C: [CH2]SCC(F)(F)F + Clc1cc[c]cc1 | 4.281
C-Cl: FC(F)(F)CSCc1cc[c]cc1 + chlorine atom, [Cl] | 4.207
C-H: FC(F)(F)[CH]SCc1ccc(Cl)cc1 + hydrogen atom, [H] | 4.151
C-H: FC(F)(F)CS[CH]c1ccc(Cl)cc1 + hydrogen atom, [H] | 3.724
C-H: FC(F)(F)CSCc1[c]cc(Cl)cc1 + hydrogen atom, [H] | 4.920
C-H: FC(F)(F)CSCc1c[c]c(Cl)cc1 + hydrogen atom, [H] | 4.966

**FC(F)(F)CSCc1ccccc1**

C-F: fluorine atom, [F] + F[C](F)CSCc1ccccc1 | 5.468
C-C: F[C](F)F + [CH2]SCc1ccccc1 | 4.032
C-S: [CH2]C(F)(F)F + [S]Cc1ccccc1 | 3.341
C-S: FC(F)(F)C[S] + benzyl radical, [CH2]c1ccccc1 | 2.786
C-C: [CH2]SCC(F)(F)F + phenyl radical, [c]1ccccc1 | 4.259
C-H: FC(F)(F)[CH]SCc1ccccc1 + hydrogen atom, [H] | 4.139
C-H: FC(F)(F)CS[CH]c1ccccc1 + hydrogen atom, [H] | 3.736
C-H: FC(F)(F)CSCc1[c]cccc1 + hydrogen atom, [H] | 4.910
C-H: FC(F)(F)CSCc1c[c]ccc1 + hydrogen atom, [H] | 4.889
C-H: FC(F)(F)CSCc1cc[c]cc1 + hydrogen atom, [H] | 4.902

**FC(F)(F)c1ccc(CSCBr)cc1**

C-F: fluorine atom, [F] + F[C](F)c1ccc(CSCBr)cc1 | 5.158
C-C: F[C](F)F + BrCSCc1cc[c]cc1 | 4.796
C-C: FC(F)(F)c1cc[c]cc1 + [CH2]SCBr | 4.280
C-S: [CH2]c1ccc(C(F)(F)F)cc1 + [S]CBr | 2.819
C-S: FC(F)(F)c1ccc(C[S])cc1 + [CH2]Br | 3.273
C-Br: [CH2]SCc1ccc(C(F)(F)F)cc1 + bromine atom, [Br] | 2.785
C-H: FC(F)(F)c1[c]cc(CSCBr)cc1 + hydrogen atom, [H] | 4.952
C-H: FC(F)(F)c1c[c]c(CSCBr)cc1 + hydrogen atom, [H] | 4.932
C-H: FC(F)(F)c1ccc([CH]SCBr)cc1 + hydrogen atom, [H] | 3.727
C-H: FC(F)(F)c1ccc(CS[CH]Br)cc1 + hydrogen atom, [H] | 4.092

**FCSCC1CC1**

C-F: fluorine atom, [F] + [CH2]SCC1CC1 | 4.565
C-S: [CH2]F + [S]CC1CC1 | 3.286
C-S: FC[S] + [CH2]C1CC1 | 3.116
C-C: [CH2]SCF + [CH]1CC1 | 4.044
C-H: F[CH]SCC1CC1 + hydrogen atom, [H] | 4.156
C-H: FCS[CH]C1CC1 + hydrogen atom, [H] | 4.060
C-H: FCSC[C]1CC1 + hydrogen atom, [H] | 4.602
C-H: FCSCC1[CH]C1 + hydrogen atom, [H] | 4.720